# Conformers (computed, isolated molecules, atoms numbered as in the SMILES, hydrogens last, ±0.4 kJ/mol)

## NC(=O)/C=C\[C@@H]1C[C@H]1c1ccc(Cl)cc1

conformer: shape | energy above the lowest (kJ/mol)
1: H16-N1-C2-O3 -7°; N1-C2-C4-C5 -176°; C4-C5-C6-C7 -148°; C7-C8-C9-C10 35° | 0.00
2: H16-N1-C2-O3 170°; N1-C2-C4-C5 171°; C4-C5-C6-C7 -164°; C7-C8-C9-C10 105° | 0.43
3: H16-N1-C2-O3 161°; N1-C2-C4-C5 -32°; C4-C5-C6-C7 -168°; C7-C8-C9-C10 -150° | 6.72
4: H16-N1-C2-O3 163°; N1-C2-C4-C5 -30°; C4-C5-C6-C7 -175°; C7-C8-C9-C10 27° | 6.77

## COc1ccc([SiH2]Cc2ccc(F)cc2)cc1

1: C1-O2-C3-C4 -179°; C5-C6-Si7-C8 -94°; C6-Si7-C8-C9 -58°; Si7-C8-C9-C10 92° | 0.00
2: C1-O2-C3-C4 -179°; C5-C6-Si7-C8 76°; C6-Si7-C8-C9 -55°; Si7-C8-C9-C10 -82° | 0.31
3: C1-O2-C3-C4 0°; C5-C6-Si7-C8 -97°; C6-Si7-C8-C9 -59°; Si7-C8-C9-C10 -88° | 0.47
4: C1-O2-C3-C4 -180°; C5-C6-Si7-C8 80°; C6-Si7-C8-C9 56°; Si7-C8-C9-C10 95° | 0.51

## ClCc1cccc(Oc2ccccc2)c1

1: Cl1-C2-C3-C4 94°; C6-C7-O8-C9 -146°; C7-O8-C9-C10 41° | 0.00
2: Cl1-C2-C3-C4 91°; C6-C7-O8-C9 -135°; C7-O8-C9-C10 29° | 0.41
3: Cl1-C2-C3-C4 87°; C6-C7-O8-C9 -42°; C7-O8-C9-C10 -39° | 1.00
4: Cl1-C2-C3-C4 -91°; C6-C7-O8-C9 -39°; C7-O8-C9-C10 141° | 1.41
5: Cl1-C2-C3-C4 94°; C6-C7-O8-C9 15°; C7-O8-C9-C10 77° | 1.82